Computed bond dissociation enthalpies (gas phase, 298.15 K, from a machine-learned potential, ±0.4 kcal/mol)

C=CC(=C)SC

bond	radicals formed	bond dissociation enthalpy (kcal/mol)
C-H	[CH]=CC(=C)SC + [H]	112.0
C-H	[CH]=C(C=C)SC + [H]	110.4
C-C	[CH]=C + C=[C]SC	106.9
C-H	C=[C]C(=C)SC + [H]	101.4
C-H	[CH2]SC(=C)C=C + [H]	94.3
C-S	C=[C]C=C + C[S]	74.4
C-S	C=CC(=C)[S] + [CH3]	67.5

CC#CC1C=C1

bond	radicals formed	bond dissociation enthalpy (kcal/mol)
C-C	[C]#CC + [CH]1C=C1	125.3
C-C	[CH3] + [C]#CC1C=C1	123.1
C-H	CC#CC1[C]=C1 + [H]	107.1
C-H	CC#C[C]1C=C1 + [H]	94.4
C-H	[CH2]C#CC1C=C1 + [H]	89.7

CC(C)(C)CCBr

bond	radicals formed	bond dissociation enthalpy (kcal/mol)
C-H	[CH2]C(C)(C)CCBr + [H]	101.9
C-H	CC(C)(C)C[CH]Br + [H]	97.9
C-H	CC(C)(C)[CH]CBr + [H]	95.6
C-C	[CH2]C(C)(C)C + [CH2]Br	89.5
C-C	[CH3] + C[C](C)CCBr	86.5
C-C	C[C](C)C + [CH2]CBr	83.9
C-Br	[CH2]CC(C)(C)C + [Br]	70.6